Vibrations of CO[C@@H]1CCCCC[C@@H]2N[C@@H](C(F)(F)F)[C@@H]([C@H](O)CN3CCC3)[C@@H]21, C17H29F3N2O2, calculated (gas phase, harmonic)

Frequencies (harmonic, cm-1): 30, 41, 44, 58, 74, 91, 98, 106, 114, 132, 141, 149, 169, 175, 186, 211, 225, 237, 242, 273, 280, 306, 314, 330, 370, 386, 396, 418, 449, 473, 483, 519, 534, 539, 573, 587, 593, 660, 671, 692, 704, 718, 771, 786, 797, 819, 838, 849, 862, 878, 895, 915, 940, 945, 947, 957, 972, 1005, 1015, 1027, 1029, 1040, 1074, 1082, 1093, 1094, 1108, 1118, 1126, 1136, 1138, 1156, 1161, 1166, 1171, 1178, 1186, 1196, 1205, 1215, 1220, 1228, 1231, 1235, 1246, 1264, 1272, 1276, 1284, 1292, 1301, 1318, 1324, 1325, 1331, 1336, 1342, 1359, 1361, 1366, 1367, 1377, 1387, 1399, 1401, 1409, 1414, 1417, 1422, 1429, 1468, 1479, 1483, 1489, 1492, 1493, 1497, 1499, 1504, 1508, 1513, 1521, 1526, 1536, 2962, 2990, 2996, 3001, 3002, 3019, 3020, 3023, 3033, 3035, 3045, 3048, 3051, 3062, 3063, 3067, 3074, 3074, 3076, 3080, 3089, 3090, 3098, 3100, 3103, 3135, 3158, 3552, 3724
Zero-point energy: 1217 kJ/mol
Entropy at 298.15 K (vibrations below 60 cm^-1 counted as 60): 668.9 J/(mol K)
Rotational constants (GHz): 0.325, 0.165, 0.135